# Calculated proton affinities of CC(=O)Nc1nccc([N+](=O)[O-])n1 (isolated molecules, 298.15 K, machine-learned potential, ±0.6 kcal/mol)

{"ion_formed": "CC(=O)Nc1nccc([N+](=O)[O-])[nH+]1", "atom": "N", "proton_affinity_kcal_per_mol": 213.5}
{"ion_formed": "CC(=[OH+])Nc1nccc([N+](=O)[O-])n1", "atom": "O", "proton_affinity_kcal_per_mol": 212.8}